## Calculated conformers (isolated molecules, atoms numbered as in the SMILES, hydrogens last, ±0.4 kJ/mol)

### N#Cc1ccc(/C=C\OCN)cc1

conformer	shape	relative energy (kJ/mol)
1	C5-C6-C7-C8 -5°; C7-C8-O9-C10 -165°; C8-O9-C10-N11 78°; O9-C10-N11-H20 58°	0.0
2	C5-C6-C7-C8 -177°; C7-C8-O9-C10 169°; C8-O9-C10-N11 -75°; O9-C10-N11-H20 65°	0.0
3	C5-C6-C7-C8 177°; C7-C8-O9-C10 -178°; C8-O9-C10-N11 178°; O9-C10-N11-H20 -61°	1.4
4	C5-C6-C7-C8 -178°; C7-C8-O9-C10 180°; C8-O9-C10-N11 -64°; O9-C10-N11-H20 156°	8.8

### N#Cc1ccc(/C=C/OCO)cc1

conformer	shape	relative energy (kJ/mol)
1	C5-C6-C7-C8 -23°; C7-C8-O9-C10 -10°; C8-O9-C10-O11 73°; O9-C10-O11-H20 67°	0.0
2	C5-C6-C7-C8 -16°; C7-C8-O9-C10 178°; C8-O9-C10-O11 66°; O9-C10-O11-H20 66°	1.2
3	C5-C6-C7-C8 -23°; C7-C8-O9-C10 -5°; C8-O9-C10-O11 -73°; O9-C10-O11-H20 68°	6.8
4	C5-C6-C7-C8 -160°; C7-C8-O9-C10 0°; C8-O9-C10-O11 177°; O9-C10-O11-H20 66°	7.4
5	C5-C6-C7-C8 -22°; C7-C8-O9-C10 157°; C8-O9-C10-O11 -80°; O9-C10-O11-H20 74°	9.1

### N#Cc1ccc(/C=C\OCO)cc1

conformer	shape	relative energy (kJ/mol)
1	C5-C6-C7-C8 4°; C7-C8-O9-C10 178°; C8-O9-C10-O11 -67°; O9-C10-O11-H20 -66°	0.0
2	C5-C6-C7-C8 -5°; C7-C8-O9-C10 -175°; C8-O9-C10-O11 68°; O9-C10-O11-H20 66°	0.0
3	C5-C6-C7-C8 -178°; C7-C8-O9-C10 -167°; C8-O9-C10-O11 82°; O9-C10-O11-H20 -75°	7.2
4	C5-C6-C7-C8 -176°; C7-C8-O9-C10 162°; C8-O9-C10-O11 -82°; O9-C10-O11-H20 72°	7.2

### N#Cc1ccc(/C=C/OCc2ccco2)cc1

conformer	shape	relative energy (kJ/mol)
1	C5-C6-C7-C8 -155°; C7-C8-O9-C10 2°; C8-O9-C10-C11 -71°; O9-C10-C11-C12 -49°	0.0
2	C5-C6-C7-C8 -13°; C7-C8-O9-C10 -2°; C8-O9-C10-C11 -75°; O9-C10-C11-C12 118°	1.0
3	C5-C6-C7-C8 -160°; C7-C8-O9-C10 -176°; C8-O9-C10-C11 -71°; O9-C10-C11-C12 -96°	2.0
4	C5-C6-C7-C8 161°; C7-C8-O9-C10 -1°; C8-O9-C10-C11 -180°; O9-C10-C11-C12 -7°	2.2
5	C5-C6-C7-C8 1°; C7-C8-O9-C10 177°; C8-O9-C10-C11 -66°; O9-C10-C11-C12 107°	2.4

### N#Cc1ccc(/C=C\OCc2ccco2)cc1

conformer	shape	relative energy (kJ/mol)
1	C5-C6-C7-C8 -2°; C7-C8-O9-C10 177°; C8-O9-C10-C11 -69°; O9-C10-C11-C12 109°	0.0
2	C5-C6-C7-C8 180°; C7-C8-O9-C10 -171°; C8-O9-C10-C11 71°; O9-C10-C11-C12 -108°	0.1
3	C5-C6-C7-C8 175°; C7-C8-O9-C10 -167°; C8-O9-C10-C11 68°; O9-C10-C11-C12 -109°	0.2
4	C5-C6-C7-C8 2°; C7-C8-O9-C10 174°; C8-O9-C10-C11 -76°; O9-C10-C11-C12 -98°	0.3
5	C5-C6-C7-C8 -178°; C7-C8-O9-C10 -171°; C8-O9-C10-C11 80°; O9-C10-C11-C12 103°	0.5

### N#Cc1ccc(CO/C=C/C(=O)O)cc1

conformer	shape	relative energy (kJ/mol)
1	C5-C6-C7-O8 -35°; C6-C7-O8-C9 -74°; C7-O8-C9-C10 2°; C9-C10-C11-O12 0°; C10-C11-O13-H22 180°	0.0
2	C5-C6-C7-O8 -57°; C6-C7-O8-C9 178°; C7-O8-C9-C10 0°; C9-C10-C11-O12 0°; C10-C11-O13-H22 180°	0.8
3	C5-C6-C7-O8 -37°; C6-C7-O8-C9 -74°; C7-O8-C9-C10 1°; C9-C10-C11-O12 179°; C10-C11-O13-H22 180°	1.6
4	C5-C6-C7-O8 128°; C6-C7-O8-C9 -70°; C7-O8-C9-C10 174°; C9-C10-C11-O12 -1°; C10-C11-O13-H22 -179°	6.2
5	C5-C6-C7-O8 35°; C6-C7-O8-C9 69°; C7-O8-C9-C10 -179°; C9-C10-C11-O12 179°; C10-C11-O13-H22 -180°	7.7